Computed conformers of C=C(C)[C@@H]1CC[C@@H]1c1ccco1 (gas phase, atoms numbered as in the SMILES, hydrogens last, ±0.004 eV)

{"conformer": "1", "shape": "C1-C2-C4-C5 3°; C6-C7-C8-C9 -21°", "delta_e_ev": 0.000}
{"conformer": "2", "shape": "C1-C2-C4-C5 -4°; C6-C7-C8-C9 145°", "delta_e_ev": 0.003}
{"conformer": "3", "shape": "C1-C2-C4-C5 -146°; C6-C7-C8-C9 163°", "delta_e_ev": 0.055}
{"conformer": "4", "shape": "C1-C2-C4-C5 -136°; C6-C7-C8-C9 9°", "delta_e_ev": 0.071}